Electron affinities of radicals, calculated (isolated molecules, 298.15 K, machine-learned potential, ±1.9 kJ/mol)

radical,anion,electron affinity (kJ/mol)
[C]#CC1COC(S)C1,[C-]#CC1COC(S)C1,311
C#CC1COC([S])C1,C#CC1COC([S-])C1,237